Bond dissociation enthalpies, computed (isolated molecules, 298.15 K, some bonds left out, ±2 kJ/mol)

Nc1ccc(C(Cl)CCc2ccncc2)cc1

{"bond": "C-N", "radicals_formed": "[NH2] (amino radical) + ClC(CCc1ccncc1)c1cc[c]cc1", "bond_dissociation_enthalpy_kj_per_mol": 438.0}
{"bond": "C-C", "radicals_formed": "Nc1cc[c]cc1 + Cl[CH]CCc1ccncc1", "bond_dissociation_enthalpy_kj_per_mol": 427.8}
{"bond": "C-Cl", "radicals_formed": "Nc1ccc([CH]CCc2ccncc2)cc1 + [Cl] (chlorine atom)", "bond_dissociation_enthalpy_kj_per_mol": 303.9}
{"bond": "C-C", "radicals_formed": "Nc1ccc([CH]Cl)cc1 + [CH2]Cc1ccncc1", "bond_dissociation_enthalpy_kj_per_mol": 326.9}
{"bond": "C-C", "radicals_formed": "[CH2]C(Cl)c1ccc(N)cc1 + [CH2]c1ccncc1", "bond_dissociation_enthalpy_kj_per_mol": 333.5}
{"bond": "C-C", "radicals_formed": "[CH2]CC(Cl)c1ccc(N)cc1 + [c]1ccncc1", "bond_dissociation_enthalpy_kj_per_mol": 434.5}
{"bond": "N-H", "radicals_formed": "[NH]c1ccc(C(Cl)CCc2ccncc2)cc1 + [H] (hydrogen atom)", "bond_dissociation_enthalpy_kj_per_mol": 381.3}
{"bond": "C-H", "radicals_formed": "Nc1[c]cc(C(Cl)CCc2ccncc2)cc1 + [H] (hydrogen atom)", "bond_dissociation_enthalpy_kj_per_mol": 474.1}
{"bond": "C-H", "radicals_formed": "Nc1c[c]c(C(Cl)CCc2ccncc2)cc1 + [H] (hydrogen atom)", "bond_dissociation_enthalpy_kj_per_mol": 470.6}
{"bond": "C-H", "radicals_formed": "Nc1ccc([C](Cl)CCc2ccncc2)cc1 + [H] (hydrogen atom)", "bond_dissociation_enthalpy_kj_per_mol": 355.6}
{"bond": "C-H", "radicals_formed": "Nc1ccc(C(Cl)[CH]Cc2ccncc2)cc1 + [H] (hydrogen atom)", "bond_dissociation_enthalpy_kj_per_mol": 412.6}
{"bond": "C-H", "radicals_formed": "Nc1ccc(C(Cl)C[CH]c2ccncc2)cc1 + [H] (hydrogen atom)", "bond_dissociation_enthalpy_kj_per_mol": 371.3}
{"bond": "C-H", "radicals_formed": "Nc1ccc(C(Cl)CCc2[c]cncc2)cc1 + [H] (hydrogen atom)", "bond_dissociation_enthalpy_kj_per_mol": 472.0}
{"bond": "C-H", "radicals_formed": "Nc1ccc(C(Cl)CCc2c[c]ncc2)cc1 + [H] (hydrogen atom)", "bond_dissociation_enthalpy_kj_per_mol": 447.9}

Nc1ccc(CCC(Cl)OC(F)(F)F)cc1

{"bond": "C-N", "radicals_formed": "[NH2] (amino radical) + FC(F)(F)OC(Cl)CCc1cc[c]cc1", "bond_dissociation_enthalpy_kj_per_mol": 436.8}
{"bond": "C-C", "radicals_formed": "Nc1cc[c]cc1 + [CH2]CC(Cl)OC(F)(F)F", "bond_dissociation_enthalpy_kj_per_mol": 438.6}
{"bond": "C-C", "radicals_formed": "[CH2]c1ccc(N)cc1 + [CH2]C(Cl)OC(F)(F)F", "bond_dissociation_enthalpy_kj_per_mol": 331.7}
{"bond": "C-C", "radicals_formed": "[CH2]Cc1ccc(N)cc1 + FC(F)(F)O[CH]Cl", "bond_dissociation_enthalpy_kj_per_mol": 392.5}
{"bond": "C-Cl", "radicals_formed": "Nc1ccc(CC[CH]OC(F)(F)F)cc1 + [Cl] (chlorine atom)", "bond_dissociation_enthalpy_kj_per_mol": 348.8}
{"bond": "C-O", "radicals_formed": "Nc1ccc(CC[CH]Cl)cc1 + [O]C(F)(F)F", "bond_dissociation_enthalpy_kj_per_mol": 404.5}
{"bond": "C-O", "radicals_formed": "Nc1ccc(CCC([O])Cl)cc1 + F[C](F)F", "bond_dissociation_enthalpy_kj_per_mol": 417.7}
{"bond": "C-F", "radicals_formed": "Nc1ccc(CCC(Cl)O[C](F)F)cc1 + [F] (fluorine atom)", "bond_dissociation_enthalpy_kj_per_mol": 531.1}
{"bond": "N-H", "radicals_formed": "[NH]c1ccc(CCC(Cl)OC(F)(F)F)cc1 + [H] (hydrogen atom)", "bond_dissociation_enthalpy_kj_per_mol": 380.3}
{"bond": "C-H", "radicals_formed": "Nc1[c]cc(CCC(Cl)OC(F)(F)F)cc1 + [H] (hydrogen atom)", "bond_dissociation_enthalpy_kj_per_mol": 473.6}
{"bond": "C-H", "radicals_formed": "Nc1c[c]c(CCC(Cl)OC(F)(F)F)cc1 + [H] (hydrogen atom)", "bond_dissociation_enthalpy_kj_per_mol": 469.6}
{"bond": "C-H", "radicals_formed": "Nc1ccc([CH]CC(Cl)OC(F)(F)F)cc1 + [H] (hydrogen atom)", "bond_dissociation_enthalpy_kj_per_mol": 367.6}
{"bond": "C-H", "radicals_formed": "Nc1ccc(C[CH]C(Cl)OC(F)(F)F)cc1 + [H] (hydrogen atom)", "bond_dissociation_enthalpy_kj_per_mol": 417.0}
{"bond": "C-H", "radicals_formed": "Nc1ccc(CC[C](Cl)OC(F)(F)F)cc1 + [H] (hydrogen atom)", "bond_dissociation_enthalpy_kj_per_mol": 414.0}

O=C(O)CC(Cl)CCC(F)(F)F

{"bond": "C-O", "radicals_formed": "O=[C]CC(Cl)CCC(F)(F)F + [OH] (hydroxyl radical)", "bond_dissociation_enthalpy_kj_per_mol": 460.1}
{"bond": "C-C", "radicals_formed": "O=[C]O + [CH2]C(Cl)CCC(F)(F)F", "bond_dissociation_enthalpy_kj_per_mol": 385.2}
{"bond": "C-C", "radicals_formed": "[CH2]C(=O)O + FC(F)(F)CC[CH]Cl", "bond_dissociation_enthalpy_kj_per_mol": 353.4}
{"bond": "C-Cl", "radicals_formed": "O=C(O)C[CH]CCC(F)(F)F + [Cl] (chlorine atom)", "bond_dissociation_enthalpy_kj_per_mol": 354.9}
{"bond": "C-C", "radicals_formed": "O=C(O)C[CH]Cl + [CH2]CC(F)(F)F", "bond_dissociation_enthalpy_kj_per_mol": 373.9}
{"bond": "C-C", "radicals_formed": "[CH2]C(Cl)CC(=O)O + [CH2]C(F)(F)F", "bond_dissociation_enthalpy_kj_per_mol": 390.2}
{"bond": "C-C", "radicals_formed": "[CH2]CC(Cl)CC(=O)O + F[C](F)F", "bond_dissociation_enthalpy_kj_per_mol": 425.1}
{"bond": "C-F", "radicals_formed": "O=C(O)CC(Cl)CC[C](F)F + [F] (fluorine atom)", "bond_dissociation_enthalpy_kj_per_mol": 535.0}
{"bond": "O-H", "radicals_formed": "[O]C(=O)CC(Cl)CCC(F)(F)F + [H] (hydrogen atom)", "bond_dissociation_enthalpy_kj_per_mol": 465.3}
{"bond": "C-H", "radicals_formed": "O=C(O)[CH]C(Cl)CCC(F)(F)F + [H] (hydrogen atom)", "bond_dissociation_enthalpy_kj_per_mol": 400.1}
{"bond": "C-H", "radicals_formed": "O=C(O)C[C](Cl)CCC(F)(F)F + [H] (hydrogen atom)", "bond_dissociation_enthalpy_kj_per_mol": 405.3}
{"bond": "C-H", "radicals_formed": "O=C(O)CC(Cl)[CH]CC(F)(F)F + [H] (hydrogen atom)", "bond_dissociation_enthalpy_kj_per_mol": 417.8}
{"bond": "C-H", "radicals_formed": "O=C(O)CC(Cl)C[CH]C(F)(F)F + [H] (hydrogen atom)", "bond_dissociation_enthalpy_kj_per_mol": 427.0}

O=C(O)CC(Cl)CCc1ccc(Cl)cc1

{"bond": "C-O", "radicals_formed": "O=[C]CC(Cl)CCc1ccc(Cl)cc1 + [OH] (hydroxyl radical)", "bond_dissociation_enthalpy_kj_per_mol": 458.5}
{"bond": "C-C", "radicals_formed": "O=[C]O + [CH2]C(Cl)CCc1ccc(Cl)cc1", "bond_dissociation_enthalpy_kj_per_mol": 384.7}
{"bond": "C-C", "radicals_formed": "[CH2]C(=O)O + Cl[CH]CCc1ccc(Cl)cc1", "bond_dissociation_enthalpy_kj_per_mol": 353.5}
{"bond": "C-Cl", "radicals_formed": "O=C(O)C[CH]CCc1ccc(Cl)cc1 + [Cl] (chlorine atom)", "bond_dissociation_enthalpy_kj_per_mol": 360.7}
{"bond": "C-C", "radicals_formed": "O=C(O)C[CH]Cl + [CH2]Cc1ccc(Cl)cc1", "bond_dissociation_enthalpy_kj_per_mol": 377.4}
{"bond": "C-C", "radicals_formed": "[CH2]C(Cl)CC(=O)O + [CH2]c1ccc(Cl)cc1", "bond_dissociation_enthalpy_kj_per_mol": 328.8}
{"bond": "C-C", "radicals_formed": "[CH2]CC(Cl)CC(=O)O + Clc1cc[c]cc1", "bond_dissociation_enthalpy_kj_per_mol": 438.0}
{"bond": "C-Cl", "radicals_formed": "O=C(O)CC(Cl)CCc1cc[c]cc1 + [Cl] (chlorine atom)", "bond_dissociation_enthalpy_kj_per_mol": 406.9}
{"bond": "O-H", "radicals_formed": "[O]C(=O)CC(Cl)CCc1ccc(Cl)cc1 + [H] (hydrogen atom)", "bond_dissociation_enthalpy_kj_per_mol": 462.5}
{"bond": "C-H", "radicals_formed": "O=C(O)[CH]C(Cl)CCc1ccc(Cl)cc1 + [H] (hydrogen atom)", "bond_dissociation_enthalpy_kj_per_mol": 400.3}
{"bond": "C-H", "radicals_formed": "O=C(O)C[C](Cl)CCc1ccc(Cl)cc1 + [H] (hydrogen atom)", "bond_dissociation_enthalpy_kj_per_mol": 406.3}
{"bond": "C-H", "radicals_formed": "O=C(O)CC(Cl)[CH]Cc1ccc(Cl)cc1 + [H] (hydrogen atom)", "bond_dissociation_enthalpy_kj_per_mol": 412.2}
{"bond": "C-H", "radicals_formed": "O=C(O)CC(Cl)C[CH]c1ccc(Cl)cc1 + [H] (hydrogen atom)", "bond_dissociation_enthalpy_kj_per_mol": 367.3}
{"bond": "C-H", "radicals_formed": "O=C(O)CC(Cl)CCc1[c]cc(Cl)cc1 + [H] (hydrogen atom)", "bond_dissociation_enthalpy_kj_per_mol": 472.2}
{"bond": "C-H", "radicals_formed": "O=C(O)CC(Cl)CCc1c[c]c(Cl)cc1 + [H] (hydrogen atom)", "bond_dissociation_enthalpy_kj_per_mol": 478.4}

O=C(O)CCCC(O)Cl

{"bond": "C-O", "radicals_formed": "O=[C]CCCC(O)Cl + [OH] (hydroxyl radical)", "bond_dissociation_enthalpy_kj_per_mol": 461.3}
{"bond": "C-C", "radicals_formed": "O=[C]O + [CH2]CCC(O)Cl", "bond_dissociation_enthalpy_kj_per_mol": 391.5}
{"bond": "C-C", "radicals_formed": "[CH2]C(=O)O + [CH2]CC(O)Cl", "bond_dissociation_enthalpy_kj_per_mol": 363.8}
{"bond": "C-C", "radicals_formed": "[CH2]CC(=O)O + [CH2]C(O)Cl", "bond_dissociation_enthalpy_kj_per_mol": 379.8}
{"bond": "C-C", "radicals_formed": "[CH2]CCC(=O)O + O[CH]Cl", "bond_dissociation_enthalpy_kj_per_mol": 372.8}
{"bond": "C-O", "radicals_formed": "O=C(O)CCC[CH]Cl + [OH] (hydroxyl radical)", "bond_dissociation_enthalpy_kj_per_mol": 403.9}
{"bond": "C-Cl", "radicals_formed": "O=C(O)CCC[CH]O + [Cl] (chlorine atom)", "bond_dissociation_enthalpy_kj_per_mol": 346.4}
{"bond": "O-H", "radicals_formed": "[O]C(=O)CCCC(O)Cl + [H] (hydrogen atom)", "bond_dissociation_enthalpy_kj_per_mol": 462.4}
{"bond": "C-H", "radicals_formed": "O=C(O)[CH]CCC(O)Cl + [H] (hydrogen atom)", "bond_dissociation_enthalpy_kj_per_mol": 395.2}
{"bond": "C-H", "radicals_formed": "O=C(O)C[CH]CC(O)Cl + [H] (hydrogen atom)", "bond_dissociation_enthalpy_kj_per_mol": 412.1}
{"bond": "C-H", "radicals_formed": "O=C(O)CC[CH]C(O)Cl + [H] (hydrogen atom)", "bond_dissociation_enthalpy_kj_per_mol": 402.7}
{"bond": "C-H", "radicals_formed": "O=C(O)CCC[C](O)Cl + [H] (hydrogen atom)", "bond_dissociation_enthalpy_kj_per_mol": 393.8}
{"bond": "O-H", "radicals_formed": "[O]C(Cl)CCCC(=O)O + [H] (hydrogen atom)", "bond_dissociation_enthalpy_kj_per_mol": 446.8}

O=CC(Cl)CCOc1ccccc1

{"bond": "C-C", "radicals_formed": "[CH]=O (formyl radical) + Cl[CH]CCOc1ccccc1", "bond_dissociation_enthalpy_kj_per_mol": 335.4}
{"bond": "C-Cl", "radicals_formed": "O=C[CH]CCOc1ccccc1 + [Cl] (chlorine atom)", "bond_dissociation_enthalpy_kj_per_mol": 310.6}
{"bond": "C-C", "radicals_formed": "O=C[CH]Cl + [CH2]COc1ccccc1", "bond_dissociation_enthalpy_kj_per_mol": 340.2}
{"bond": "C-C", "radicals_formed": "[CH2]C(Cl)C=O + [CH2]Oc1ccccc1", "bond_dissociation_enthalpy_kj_per_mol": 372.6}
{"bond": "C-O", "radicals_formed": "[CH2]CC(Cl)C=O + [O]c1ccccc1 (phenoxy radical)", "bond_dissociation_enthalpy_kj_per_mol": 285.7}
{"bond": "C-O", "radicals_formed": "[O]CCC(Cl)C=O + [c]1ccccc1 (phenyl radical)", "bond_dissociation_enthalpy_kj_per_mol": 427.7}
{"bond": "C-H", "radicals_formed": "O=[C]C(Cl)CCOc1ccccc1 + [H] (hydrogen atom)", "bond_dissociation_enthalpy_kj_per_mol": 377.6}
{"bond": "C-H", "radicals_formed": "O=C[C](Cl)CCOc1ccccc1 + [H] (hydrogen atom)", "bond_dissociation_enthalpy_kj_per_mol": 363.4}
{"bond": "C-H", "radicals_formed": "O=CC(Cl)[CH]COc1ccccc1 + [H] (hydrogen atom)", "bond_dissociation_enthalpy_kj_per_mol": 417.5}
{"bond": "C-H", "radicals_formed": "O=CC(Cl)C[CH]Oc1ccccc1 + [H] (hydrogen atom)", "bond_dissociation_enthalpy_kj_per_mol": 404.4}
{"bond": "C-H", "radicals_formed": "O=CC(Cl)CCOc1[c]cccc1 + [H] (hydrogen atom)", "bond_dissociation_enthalpy_kj_per_mol": 471.3}
{"bond": "C-H", "radicals_formed": "O=CC(Cl)CCOc1c[c]ccc1 + [H] (hydrogen atom)", "bond_dissociation_enthalpy_kj_per_mol": 470.8}
{"bond": "C-H", "radicals_formed": "O=CC(Cl)CCOc1cc[c]cc1 + [H] (hydrogen atom)", "bond_dissociation_enthalpy_kj_per_mol": 475.9}

O=CC(Cl)CCc1ccc([N+](=O)[O-])cc1

{"bond": "C-C", "radicals_formed": "[CH]=O (formyl radical) + O=[N+]([O-])c1ccc(CC[CH]Cl)cc1", "bond_dissociation_enthalpy_kj_per_mol": 333.0}
{"bond": "C-Cl", "radicals_formed": "O=C[CH]CCc1ccc([N+](=O)[O-])cc1 + [Cl] (chlorine atom)", "bond_dissociation_enthalpy_kj_per_mol": 312.0}
{"bond": "C-C", "radicals_formed": "O=C[CH]Cl + [CH2]Cc1ccc([N+](=O)[O-])cc1", "bond_dissociation_enthalpy_kj_per_mol": 337.8}
{"bond": "C-C", "radicals_formed": "[CH2]C(Cl)C=O + [CH2]c1ccc([N+](=O)[O-])cc1", "bond_dissociation_enthalpy_kj_per_mol": 325.8}
{"bond": "C-C", "radicals_formed": "[CH2]CC(Cl)C=O + O=[N+]([O-])c1cc[c]cc1", "bond_dissociation_enthalpy_kj_per_mol": 438.4}
{"bond": "C-H", "radicals_formed": "O=[C]C(Cl)CCc1ccc([N+](=O)[O-])cc1 + [H] (hydrogen atom)", "bond_dissociation_enthalpy_kj_per_mol": 377.9}
{"bond": "C-H", "radicals_formed": "O=C[C](Cl)CCc1ccc([N+](=O)[O-])cc1 + [H] (hydrogen atom)", "bond_dissociation_enthalpy_kj_per_mol": 361.2}
{"bond": "C-H", "radicals_formed": "O=CC(Cl)[CH]Cc1ccc([N+](=O)[O-])cc1 + [H] (hydrogen atom)", "bond_dissociation_enthalpy_kj_per_mol": 414.3}
{"bond": "C-H", "radicals_formed": "O=CC(Cl)C[CH]c1ccc([N+](=O)[O-])cc1 + [H] (hydrogen atom)", "bond_dissociation_enthalpy_kj_per_mol": 371.3}
{"bond": "C-H", "radicals_formed": "O=CC(Cl)CCc1[c]cc([N+](=O)[O-])cc1 + [H] (hydrogen atom)", "bond_dissociation_enthalpy_kj_per_mol": 474.0}
{"bond": "C-H", "radicals_formed": "O=CC(Cl)CCc1c[c]c([N+](=O)[O-])cc1 + [H] (hydrogen atom)", "bond_dissociation_enthalpy_kj_per_mol": 483.1}

O=[N+]([O-])C(Cl)CCOC(F)(F)F

{"bond": "C-Cl", "radicals_formed": "O=[N+]([O-])[CH]CCOC(F)(F)F + [Cl] (chlorine atom)", "bond_dissociation_enthalpy_kj_per_mol": 320.6}
{"bond": "C-C", "radicals_formed": "O=[N+]([O-])[CH]Cl + [CH2]COC(F)(F)F", "bond_dissociation_enthalpy_kj_per_mol": 363.8}
{"bond": "C-C", "radicals_formed": "[CH2]C(Cl)[N+](=O)[O-] + [CH2]OC(F)(F)F", "bond_dissociation_enthalpy_kj_per_mol": 381.4}
{"bond": "C-O", "radicals_formed": "[CH2]CC(Cl)[N+](=O)[O-] + [O]C(F)(F)F", "bond_dissociation_enthalpy_kj_per_mol": 411.4}
{"bond": "C-O", "radicals_formed": "[O]CCC(Cl)[N+](=O)[O-] + F[C](F)F", "bond_dissociation_enthalpy_kj_per_mol": 438.1}
{"bond": "C-F", "radicals_formed": "O=[N+]([O-])C(Cl)CCO[C](F)F + [F] (fluorine atom)", "bond_dissociation_enthalpy_kj_per_mol": 536.3}
{"bond": "C-H", "radicals_formed": "O=[N+]([O-])[C](Cl)CCOC(F)(F)F + [H] (hydrogen atom)", "bond_dissociation_enthalpy_kj_per_mol": 391.4}
{"bond": "C-H", "radicals_formed": "O=[N+]([O-])C(Cl)[CH]COC(F)(F)F + [H] (hydrogen atom)", "bond_dissociation_enthalpy_kj_per_mol": 424.6}
{"bond": "C-H", "radicals_formed": "O=[N+]([O-])C(Cl)C[CH]OC(F)(F)F + [H] (hydrogen atom)", "bond_dissociation_enthalpy_kj_per_mol": 414.7}
{"bond": "C-N", "radicals_formed": "O=[N+][O-] + FC(F)(F)OCC[CH]Cl", "bond_dissociation_enthalpy_kj_per_mol": 225.0}